Computed positions (Å) and forces (eV/Å, ±0.009), distorted molecules. Atoms in the order of the SMILES, hydrogens last

COc1ccc(CC(=O)C2CC2)cc1

Energy above the relaxed shape: 9.479 eV

28
positions, forces
C 2.863 -2.738 -2.205 20.906 -3.476 16.145
O 3.146 -1.624 -1.187 4.561 -5.189 -7.115
C 2.155 -1.255 -0.590 -4.414 6.307 6.747
C 2.492 -0.219 0.360 -13.890 -4.777 0.285
C 1.232 0.077 1.285 7.605 3.349 -1.760
C 0.045 -0.467 1.068 -1.280 1.704 4.175
C -1.052 0.090 2.093 0.069 3.022 -2.553
C -2.090 0.863 1.113 -3.222 -7.248 1.569
O -3.199 0.169 0.903 4.122 3.693 0.410
C -1.689 2.035 0.445 0.821 2.256 -2.083
C -2.799 3.038 0.289 2.035 1.651 -2.807
C -2.178 2.280 -1.052 -5.224 -2.681 6.016
C -0.049 -1.499 0.162 -13.742 2.559 7.524
C 0.793 -1.689 -0.680 9.908 -3.280 -7.097
H 2.320 -2.590 -2.784 -15.265 4.807 -16.072
H 2.756 -3.620 -1.652 -0.942 -1.115 0.856
H 4.027 -2.952 -2.604 -3.318 0.939 0.449
H 3.354 0.102 0.440 8.027 3.243 1.099
H 1.506 0.995 1.940 -1.157 -1.881 -0.669
H -0.676 0.960 2.809 -0.209 -2.337 -1.302
H -1.592 -0.693 2.563 -0.446 -0.423 0.601
H -0.673 2.417 0.625 -0.599 -0.385 0.113
H -3.720 2.589 0.652 -0.149 0.758 -0.419
H -2.531 4.190 0.293 -0.876 -2.711 0.494
H -1.512 2.620 -1.698 2.624 2.044 -2.408
H -2.913 1.490 -1.385 1.215 0.914 0.310
H -1.271 -1.824 0.162 3.588 -0.042 -0.538
H 0.759 -2.566 -1.214 -0.743 -1.701 -1.964

NC[C@H](CC(F)(F)F)c1ccc(N)cc1

Energy above the relaxed shape: 1.147 eV

28
positions, forces
N 2.791 -1.325 -0.252 0.001 -0.023 0.010
C 1.769 -1.267 -1.282 -0.013 -0.013 -0.013
C 0.316 -1.215 -0.780 -0.015 0.008 0.011
C -0.621 -1.193 -1.991 0.018 -0.036 -0.014
C -2.070 -1.436 -1.665 0.015 -0.003 0.007
F -2.796 -1.552 -2.787 -0.006 0.002 -0.009
F -2.241 -2.571 -0.971 -0.004 -0.003 0.001
F -2.617 -0.451 -0.948 -0.007 0.001 0.001
C 0.100 -0.054 0.159 0.001 -0.009 0.004
C 0.316 1.262 -0.252 0.028 -0.009 0.018
C 0.129 2.330 0.614 -0.004 0.062 -0.003
C -0.285 2.112 1.930 -0.311 -0.100 0.218
N -0.419 3.180 2.819 -2.696 -0.966 4.065
C -0.495 0.800 2.352 0.031 -0.096 -0.035
C -0.303 -0.261 1.476 0.024 0.011 0.010
H 2.674 -2.157 0.312 0.001 0.016 -0.008
H 2.693 -0.537 0.375 0.000 0.003 0.004
H 1.963 -0.389 -1.902 0.006 0.006 -0.006
H 1.887 -2.138 -1.930 0.000 0.011 0.007
H 0.128 -2.137 -0.223 0.003 0.006 -0.004
H -0.334 -1.974 -2.698 -0.008 0.010 0.016
H -0.564 -0.238 -2.512 0.000 0.021 -0.011
H 0.634 1.468 -1.266 -0.003 0.008 0.000
H 0.308 3.341 0.271 -0.011 0.017 -0.019
H -0.622 4.061 2.377 -0.314 0.052 0.141
H -1.238 2.951 3.812 3.288 0.999 -4.385
H -0.809 0.609 3.370 -0.023 0.026 -0.008
H -0.482 -1.271 1.822 -0.002 0.003 0.002

CC/C=C/C(F)(F)F

Energy above the relaxed shape: 6.517 eV

15
positions, forces
C -2.043 -0.265 0.441 -0.622 -3.320 -0.558
C -1.140 0.868 0.447 2.969 4.094 -1.089
C 0.538 0.580 0.055 -8.725 11.686 4.344
C 0.868 -0.563 -0.238 4.357 8.270 -0.190
C 2.112 -0.551 -0.636 13.880 -1.768 -5.388
F 2.817 -1.508 0.088 -0.324 0.918 -0.128
F 2.473 -0.847 -1.945 -3.213 -3.619 -1.295
F 3.002 0.540 -0.824 -1.667 1.785 4.691
H -2.088 -0.800 -0.685 -0.296 1.323 3.188
H -3.055 0.042 0.898 1.360 -0.765 -1.180
H -1.545 -1.006 1.206 -1.281 0.812 -1.557
H -1.471 1.813 -0.264 0.834 -2.449 1.454
H -1.152 1.328 1.469 0.299 -0.305 -0.739
H 0.947 1.762 0.226 -0.009 -4.192 -1.081
H 0.462 -1.326 -0.281 -7.566 -12.471 -0.472

C=C(C)/C=C/C=C\C=C/C=O

Energy above the relaxed shape: 0.557 eV

23
positions, forces
C 1.718 3.676 -1.277 1.132 1.639 -3.193
C 1.204 2.436 -1.282 0.067 0.043 -0.318
C 1.062 1.649 -2.552 -0.021 -0.018 0.017
C 0.772 1.832 -0.030 0.023 0.066 0.038
C 0.242 0.598 0.095 0.000 0.000 -0.035
C -0.165 0.069 1.374 -0.009 -0.013 0.049
C -0.712 -1.147 1.618 0.005 0.026 -0.018
C -0.987 -2.142 0.607 0.001 -0.001 0.012
C -1.529 -3.364 0.807 -0.008 -0.023 -0.008
C -1.937 -3.904 2.105 0.005 0.000 -0.002
O -2.420 -5.011 2.232 0.004 0.013 -0.004
H 2.112 4.248 -2.372 -1.276 -1.850 3.558
H 1.814 4.234 -0.356 0.075 0.133 -0.117
H 0.019 1.387 -2.733 -0.011 -0.004 0.000
H 1.627 0.718 -2.500 0.010 -0.019 0.005
H 1.423 2.223 -3.401 0.004 0.014 0.016
H 0.894 2.438 0.862 -0.001 -0.001 0.008
H 0.115 -0.013 -0.788 0.001 0.001 0.001
H -0.012 0.726 2.224 -0.001 -0.007 -0.017
H -0.959 -1.380 2.644 0.003 0.000 0.006
H -0.735 -1.882 -0.413 0.000 -0.003 -0.002
H -1.690 -4.028 -0.032 0.001 0.007 0.004
H -1.791 -3.263 2.988 -0.004 -0.005 0.003

C#CC/C(Cc1ccc(OC)cc1)=N\C

Energy above the relaxed shape: 4.870 eV

30
positions, forces
C 4.071 -2.151 -0.640 6.721 -4.647 2.118
C 3.153 -1.559 -0.968 -8.390 6.006 -2.188
C 1.913 -0.551 -1.157 0.881 -8.897 -4.994
C 2.052 0.487 -0.342 0.607 10.804 2.630
C 1.441 0.552 1.020 -2.780 2.453 -1.889
C -0.131 0.499 0.988 3.133 -5.415 1.202
C -0.747 -0.793 1.329 -3.976 3.216 -0.436
C -2.192 -0.881 1.282 3.352 0.046 -0.612
C -2.853 0.245 0.672 0.542 -3.431 1.620
O -4.126 0.150 0.572 -6.097 -0.599 -0.480
C -4.926 -0.969 1.028 1.673 -1.715 -1.125
C -2.350 1.359 0.161 6.466 0.490 1.046
C -0.810 1.418 0.374 -6.255 2.958 -2.067
N 2.477 1.724 -0.712 1.263 -3.687 -1.957
C 3.255 1.652 -2.255 -0.641 -0.623 5.842
H 4.910 -2.773 -0.398 -0.303 0.305 -0.064
H 1.845 -0.384 -2.275 0.109 0.242 1.430
H 1.024 -1.188 -0.906 0.581 0.592 -0.101
H 1.767 1.448 1.515 0.177 0.401 0.012
H 1.842 -0.224 1.479 1.280 -3.737 2.821
H -0.226 -1.593 1.705 1.455 -1.571 0.803
H -2.735 -1.839 1.560 0.863 1.610 -0.447
H -5.978 -0.728 0.791 0.748 0.086 0.499
H -4.671 -1.993 0.359 -0.466 2.598 1.877
H -4.680 -1.138 2.124 -0.757 -0.029 -1.333
H -2.953 2.156 -0.193 -0.158 0.416 -0.417
H -0.379 2.298 -0.004 0.859 0.926 -0.291
H 2.464 1.751 -2.844 -2.970 -0.147 -3.041
H 3.876 0.799 -2.290 0.394 -0.829 -0.341
H 3.751 2.539 -2.194 1.688 2.177 -0.112

C=C[C@H](O)S/C=C\c1ccccc1

Energy above the relaxed shape: 1.697 eV

25
positions, forces
C -2.035 1.205 3.867 1.964 -2.314 3.376
C -2.362 1.283 2.617 -0.398 -1.741 -0.587
C -2.642 0.115 1.691 -0.787 3.553 0.747
O -2.491 -1.003 2.357 0.090 -6.239 -0.031
S -1.650 0.226 0.271 0.477 0.280 -2.511
C -0.051 0.144 0.918 0.320 -0.012 2.542
C 1.122 -0.034 0.283 1.356 -0.491 1.647
C 1.479 -0.222 -1.106 -0.795 0.336 0.337
C 2.733 -0.702 -1.412 -1.823 0.904 -1.581
C 3.029 -0.816 -2.754 0.869 -1.391 -1.434
C 2.143 -0.585 -3.807 0.139 0.171 1.368
C 0.878 -0.072 -3.384 1.874 -0.969 -8.162
C 0.580 0.087 -2.155 -2.915 1.495 6.364
H -1.759 2.050 4.525 -0.517 -0.453 -0.710
H -1.805 0.160 4.304 -0.612 1.816 -0.565
H -2.498 2.207 2.231 -0.474 2.670 -1.578
H -3.673 0.281 1.387 -0.240 -0.014 -0.716
H -2.579 -1.809 1.691 0.302 2.538 2.151
H -0.019 0.203 2.078 -0.106 -0.074 -2.181
H 2.007 -0.159 0.993 -1.272 0.334 -0.992
H 3.390 -1.010 -0.679 1.349 -0.408 1.370
H 3.957 -1.302 -2.983 0.529 0.078 -0.244
H 2.433 -0.833 -4.851 -0.475 0.473 0.967
H 0.249 0.174 -4.260 -0.243 -0.028 1.041
H -0.429 0.500 -1.842 1.385 -0.513 -0.621